# Bond lengths and angles (calculated, isolated molecules, atoms numbered as in the SMILES, hydrogens last)

## O=C(Nc1ccnnn1)NC1CCCCC1

bond     length (Å)
O1=C2    1.217
C2-N3    1.418
N3-C4    1.364
C4:C5    1.401
C5:C6    1.366
C6:N7    1.350
N7:N8    1.305
N8:N9    1.329
C2-N10   1.340
N10-C11  1.454
C11-C12  1.526
C12-C13  1.525
C13-C14  1.525
C14-C15  1.525
C15-C16  1.526
N9:C4    1.337
C16-C11  1.522

angle        value (degrees)
O1-C2-N3     117.3
O1-C2-N10    126.0
N3-C2-N10    116.7
C2-N3-C4     132.2
N3-C4-C5     120.3
N3-C4-N9     119.4
C5-C4-N9     120.3
C4-C5-C6     115.4
C5-C6-N7     122.8
C6-N7-N8     118.8
N7-N8-N9     122.1
N8-N9-C4     120.5
C2-N10-C11   120.6
N10-C11-C12  111.6

## O=C(Nc1ccno1)[C@@H]1CCC[C@H]2C[C@H](C(F)(F)F)NC[C@@H]2C1

bond     length (Å)
O1=C2    1.213
C2-N3    1.378
N3-C4    1.377
C4:C5    1.357
C5:C6    1.420
C6:N7    1.306
N7:O8    1.407
C2-C9    1.518
C9-C10   1.541
C10-C11  1.528
C11-C12  1.526
C12-C13  1.529
C13-C14  1.531
C14-C15  1.529
C15-C16  1.521
C16-F17  1.331
C16-F18  1.343
C16-F19  1.341
C15-N20  1.452
N20-C21  1.457
C21-C22  1.533
C22-C23  1.532
O8:C4    1.339
C23-C9   1.527
C22-C13  1.534

angle       value (degrees)
O1-C2-N3    121.7
O1-C2-C9    123.9
N3-C2-C9    114.3
C2-N3-C4    124.0
N3-C4-C5    134.7
N3-C4-O8    113.9
C5-C4-O8    111.4
C4-C5-C6    102.1
C5-C6-N7    113.4
C6-N7-O8    104.8
N7-O8-C4    108.3
C2-C9-C10   107.9
C2-C9-C23   109.2
C10-C9-C23  114.4

## O=C(Nc1ccno1)C1CCCCC1

bond     length (Å)
O1=C2    1.213
C2-N3    1.378
N3-C4    1.377
C4:C5    1.358
C5:C6    1.419
C6:N7    1.306
N7:O8    1.407
C2-C9    1.512
C9-C10   1.533
C10-C11  1.524
C11-C12  1.525
C12-C13  1.525
C13-C14  1.524
O8:C4    1.339
C14-C9   1.530

angle       value (degrees)
O1-C2-N3    121.8
O1-C2-C9    123.2
N3-C2-C9    115.0
C2-N3-C4    123.9
N3-C4-C5    134.6
N3-C4-O8    114.0
C5-C4-O8    111.4
C4-C5-C6    102.1
C5-C6-N7    113.4
C6-N7-O8    104.8
N7-O8-C4    108.3
C2-C9-C10   109.4
C2-C9-C14   109.9
C10-C9-C14  110.6

## O=C(Nc1ccns1)[C@@H]1O[C@@H]2CN[C@@H]2S1

bond     length (Å)
O1=C2    1.218
C2-N3    1.355
N3-C4    1.383
C4:C5    1.375
C5:C6    1.412
C6:N7    1.317
N7:S8    1.649
C2-C9    1.531
C9-O10   1.415
O10-C11  1.409
C11-C12  1.539
C12-N13  1.489
N13-C14  1.483
C14-S15  1.788
S8:C4    1.718
S15-C9   1.825
C14-C11  1.542

angle       value (degrees)
O1-C2-N3    122.9
O1-C2-C9    120.0
N3-C2-C9    117.1
C2-N3-C4    122.2
N3-C4-C5    125.9
N3-C4-S8    124.9
C5-C4-S8    109.2
C4-C5-C6    109.7
C5-C6-N7    116.8
C6-N7-S8    109.8
N7-S8-C4    94.5
C2-C9-O10   112.1
C2-C9-S15   114.6
O10-C9-S15  108.3

## O=C(Nc1ccns1)[C@@H]1O[C@@H]2CN[C@H]2S1

bond     length (Å)
O1=C2    1.215
C2-N3    1.357
N3-C4    1.386
C4:C5    1.373
C5:C6    1.412
C6:N7    1.317
N7:S8    1.648
C2-C9    1.510
C9-O10   1.429
O10-C11  1.408
C11-C12  1.538
C12-N13  1.515
N13-C14  1.486
C14-S15  1.803
S8:C4    1.717
S15-C9   1.912
C14-C11  1.490

angle       value (degrees)
O1-C2-N3    123.5
O1-C2-C9    121.4
N3-C2-C9    115.1
C2-N3-C4    122.7
N3-C4-C5    126.1
N3-C4-S8    124.5
C5-C4-S8    109.4
C4-C5-C6    109.6
C5-C6-N7    116.7
C6-N7-S8    109.9
N7-S8-C4    94.3
C2-C9-O10   110.9
C2-C9-S15   108.4
O10-C9-S15  110.8